Geometry and vibrations, computed (isolated molecules, Å, at the energy minimum)

C1CCC(/N=N/[C@H]2CCC[C@@H]3OCN[C@H]23)CC1, C13H23N3O

40
C13H23N3O
C 1.954 -1.571 3.394
H -2.955 0.943 -3.723
N 1.151 -1.941 -0.735
H -1.630 -0.316 -2.012
H -2.757 4.458 -1.255
H -1.434 3.185 0.437
C 0.910 -0.551 1.307
O 3.243 -2.521 0.044
H 1.297 -0.986 -1.040
H -2.089 3.218 -3.287
H 2.388 -1.181 4.314
C 3.047 -1.872 2.371
C -1.630 0.775 -2.032
N -0.368 -0.012 0.833
C 1.068 -1.953 0.735
H 0.226 -2.566 1.062
H -3.648 3.064 -0.672
N -0.227 0.829 -0.068
C -2.916 2.838 -2.680
H 1.462 -2.510 3.660
C 0.918 -0.579 2.835
C -2.892 1.313 -2.699
H 3.831 -2.492 2.804
H -2.319 0.912 0.007
H 1.125 0.430 3.193
C 2.335 -2.717 -1.032
H 1.721 0.072 0.919
H 2.236 -3.636 1.452
H 2.809 -2.400 -1.956
C 2.415 -2.584 1.193
H 2.072 -3.778 -1.090
H -0.628 3.185 -1.126
H -3.770 0.933 -2.169
C -2.775 3.368 -1.256
H -0.084 -0.837 3.177
C -1.503 1.306 -0.608
C -1.512 2.828 -0.591
H 3.515 -0.950 2.022
H -3.838 3.207 -3.130
H -0.749 1.090 -2.598

Vibrational wavenumbers, cm⁻¹: 19, 46, 53, 62, 93, 103, 186, 203, 212, 229, 278, 302, 326, 368, 389, 409, 430, 453, 486, 491, 499, 541, 574, 653, 710, 727, 796, 802, 824, 846, 861, 880, 902, 909, 919, 925, 944, 961, 992, 995, 1014, 1050, 1063, 1069, 1082, 1091, 1094, 1100, 1108, 1123, 1125, 1140, 1149, 1171, 1197, 1203, 1212, 1255, 1260, 1275, 1284, 1291, 1294, 1304, 1313, 1330, 1338, 1340, 1343, 1358, 1372, 1373, 1384, 1386, 1387, 1388, 1394, 1400, 1401, 1417, 1489, 1490, 1492, 1494, 1496, 1499, 1508, 1513, 1516, 1532, 1602, 2980, 3010, 3019, 3021, 3022, 3026, 3028, 3028, 3033, 3034, 3051, 3053, 3056, 3078, 3078, 3080, 3082, 3088, 3089, 3104, 3106, 3140, 3501
Zero-point energy: 949 kJ/mol
Entropy at 298.15 K (vibrations below 60 cm^-1 counted as 60): 524.3 J/(mol K)
Rotational constants (GHz): 1.031, 0.218, 0.190

CC(=O)C[C@H](O)/C=C/C(=O)OC(F)(F)F, C8H9F3O4

24
C8H9F3O4
C 0.273 0.889 0.231
H -3.543 -1.058 -2.721
F 5.303 -0.092 -0.021
H -2.793 1.459 0.746
C -1.160 0.516 0.417
O 3.537 -0.058 1.343
F 5.217 1.401 1.525
C 1.287 0.286 0.853
C -3.669 -1.547 -1.755
C -1.656 -0.273 -0.792
O 3.038 1.528 -0.211
H -3.118 -2.486 -1.796
O -3.791 -0.302 0.268
O -1.883 1.722 0.566
C 4.880 0.163 1.206
H 0.478 1.688 -0.473
F 5.486 -0.666 2.038
H -1.056 -1.175 -0.940
C 2.670 0.696 0.560
C -3.111 -0.674 -0.666
H -1.545 0.330 -1.697
H 1.141 -0.500 1.580
H -4.720 -1.741 -1.571
H -1.266 -0.107 1.311

Vibrational wavenumbers, cm⁻¹: 20, 36, 42, 57, 73, 104, 108, 110, 155, 190, 214, 224, 322, 344, 382, 401, 441, 456, 474, 533, 550, 559, 617, 626, 681, 723, 790, 831, 846, 879, 888, 954, 981, 999, 1012, 1080, 1105, 1126, 1150, 1198, 1215, 1239, 1264, 1267, 1291, 1311, 1338, 1349, 1387, 1405, 1436, 1454, 1473, 1486, 1715, 1762, 1840, 3022, 3035, 3047, 3081, 3117, 3167, 3171, 3204, 3778
Zero-point energy: 449 kJ/mol
Entropy at 298.15 K (vibrations below 60 cm^-1 counted as 60): 534.3 J/(mol K)
Rotational constants (GHz): 1.688, 0.176, 0.171

O=C(CCCl)SCc1ccco1, C8H9ClO2S

21
C8H9ClO2S
Cl -1.236 -4.085 -1.611
O 1.287 1.764 2.177
H -1.432 2.041 0.388
H -0.369 -3.089 -3.547
H 0.721 -1.123 -2.569
H 0.219 -0.495 2.854
H 1.190 -2.540 -1.625
H -1.609 -2.080 -2.766
H -1.127 -0.442 1.693
H 2.162 3.638 2.189
C -0.079 -0.201 1.850
C 1.323 3.077 1.822
C -0.517 2.193 0.933
C 0.155 1.240 1.627
C 0.247 3.397 1.064
C 0.351 -1.901 -1.896
C -0.199 -1.190 -0.676
H 0.025 4.364 0.652
C -0.727 -2.690 -2.604
S 0.876 -1.260 0.722
O -1.262 -0.618 -0.679

Vibrational wavenumbers, cm⁻¹: 20, 37, 47, 52, 96, 140, 173, 242, 292, 333, 358, 400, 496, 555, 610, 628, 694, 717, 721, 742, 752, 831, 857, 883, 901, 910, 955, 977, 1015, 1029, 1088, 1101, 1163, 1191, 1195, 1226, 1244, 1281, 1301, 1331, 1387, 1426, 1441, 1460, 1484, 1545, 1640, 1740, 3044, 3086, 3103, 3112, 3152, 3170, 3261, 3273, 3293
Zero-point energy: 414 kJ/mol
Entropy at 298.15 K (vibrations below 60 cm^-1 counted as 60): 468.6 J/(mol K)
Rotational constants (GHz): 2.047, 0.303, 0.288